Isomers (computed, gas phase, 298.15 K):

C13H15F2N5O2 (±0.9 kcal/mol)

isomer: enthalpy above the lowest of these (kcal/mol)
- C=Cc1cc2nnnc(CCO)c2c(C(F)(F)NO)c1CN: 0.0
- O/N=C/[C@@]12CC[C@H](C#Cc3n[nH]c(C(F)F)n3)O[C@@H]1CCN2: 0.0

C6H10N2O3 (±0.5 kcal/mol)

- NC(=O)N1C[C@@H](CO)CC1=O: 0.3
- NC[C@@H]1CC(=O)N(C(=O)O)C1: 0.0
- COC(=O)C/C=N/CC(N)=O: 25.7
- CC(=O)N[C@@H]1CC[C@H]1[N+](=O)[O-]: 93.3
- CN(C)[C@@H]1C(=O)NC(=O)[C@H]1O: 25.9
- CC(=O)N[N@@]1C[C@@H]1CC(=O)O: 53.4

C6H9NO4 (±0.2 kcal/mol)

- CO[C@@H]1CC[C@@H]([N+](=O)[O-])C1=O: 0.0
- CO[C@@H]1CC[C@H]([N+](=O)[O-])C1=O: 0.7

C10H21N5O (±0.3 kcal/mol)

- NC(=O)[C@@H]1CN[C@H](NC[C@@H]2CCCNC2)N1: 1.8
- NC(=O)[C@@H]1CN[C@@H](NC[C@H]2CCCNC2)N1: 0.0
- NC(=O)[C@@H]1CN[C@H](NC[C@H]2CCCNC2)N1: 0.4
- NC(=O)[C@@H]1CN[C@@H](NC[C@@H]2CCCNC2)N1: 1.6